**Conformers (calculated, gas phase, atoms numbered as in the SMILES, hydrogens last, from a machine-learned potential, ±0.004 eV)**

CC[C@@H](CCCl)C(=O)O:

{"conformer": "1", "shape": "C1-C2-C3-C4 -63°; C2-C3-C4-C5 -168°; C3-C4-C5-Cl6 64°; C2-C3-C7-O8 -115°; C3-C7-O9-H20 -179°", "delta_e_ev": 0.000}
{"conformer": "2", "shape": "C1-C2-C3-C4 178°; C2-C3-C4-C5 180°; C3-C4-C5-Cl6 62°; C2-C3-C7-O8 -78°; C3-C7-O9-H20 -178°", "delta_e_ev": 0.009}
{"conformer": "3", "shape": "C1-C2-C3-C4 -59°; C2-C3-C4-C5 -54°; C3-C4-C5-Cl6 -58°; C2-C3-C7-O8 -114°; C3-C7-O9-H20 -179°", "delta_e_ev": 0.033}
{"conformer": "4", "shape": "C1-C2-C3-C4 178°; C2-C3-C4-C5 -178°; C3-C4-C5-Cl6 177°; C2-C3-C7-O8 -60°; C3-C7-O9-H20 -180°", "delta_e_ev": 0.040}
{"conformer": "5", "shape": "C1-C2-C3-C4 179°; C2-C3-C4-C5 -179°; C3-C4-C5-Cl6 65°; C2-C3-C7-O8 113°; C3-C7-O9-H20 179°", "delta_e_ev": 0.046}

CC[C@@H](CS(C)(=O)=O)C(=O)O:

{"conformer": "1", "shape": "C1-C2-C3-C4 -58°; C2-C3-C4-S5 -64°; C3-C4-S5-C6 -166°; C2-C3-C9-O10 -123°; C3-C9-O11-H23 180°", "delta_e_ev": 0.000}
{"conformer": "2", "shape": "C1-C2-C3-C4 -178°; C2-C3-C4-S5 -163°; C3-C4-S5-C6 -169°; C2-C3-C9-O10 -73°; C3-C9-O11-H23 -179°", "delta_e_ev": 0.014}
{"conformer": "3", "shape": "C1-C2-C3-C4 -58°; C2-C3-C4-S5 -154°; C3-C4-S5-C6 -166°; C2-C3-C9-O10 -95°; C3-C9-O11-H23 -178°", "delta_e_ev": 0.027}
{"conformer": "4", "shape": "C1-C2-C3-C4 178°; C2-C3-C4-S5 176°; C3-C4-S5-C6 50°; C2-C3-C9-O10 120°; C3-C9-O11-H23 -175°", "delta_e_ev": 0.045}
{"conformer": "5", "shape": "C1-C2-C3-C4 65°; C2-C3-C4-S5 175°; C3-C4-S5-C6 50°; C2-C3-C9-O10 119°; C3-C9-O11-H23 -175°", "delta_e_ev": 0.080}

CC[C@@H](Cc1ccc(N)cc1)C(=O)O:

{"conformer": "1", "shape": "C1-C2-C3-C4 179°; C2-C3-C4-C5 -179°; C3-C4-C5-C6 82°; C7-C8-N9-H25 156°; C2-C3-C12-O13 -65°", "delta_e_ev": 0.000}
{"conformer": "2", "shape": "C1-C2-C3-C4 173°; C2-C3-C4-C5 -66°; C3-C4-C5-C6 -73°; C7-C8-N9-H25 -157°; C2-C3-C12-O13 -33°", "delta_e_ev": 0.015}
{"conformer": "3", "shape": "C1-C2-C3-C4 178°; C2-C3-C4-C5 180°; C3-C4-C5-C6 77°; C7-C8-N9-H25 -27°; C2-C3-C12-O13 113°", "delta_e_ev": 0.035}
{"conformer": "4", "shape": "C1-C2-C3-C4 178°; C2-C3-C4-C5 -65°; C3-C4-C5-C6 -74°; C7-C8-N9-H25 -156°; C2-C3-C12-O13 125°", "delta_e_ev": 0.036}
{"conformer": "5", "shape": "C1-C2-C3-C4 66°; C2-C3-C4-C5 62°; C3-C4-C5-C6 85°; C7-C8-N9-H25 -28°; C2-C3-C12-O13 -6°", "delta_e_ev": 0.055}

CC[C@@H](NC(C)=O)C(=O)O:

{"conformer": "1", "shape": "C1-C2-C3-N4 -63°; C2-C3-N4-C5 -81°; C3-N4-C5-C6 -174°; C2-C3-C8-O9 -118°; C3-C8-O10-H21 -179°", "delta_e_ev": 0.000}
{"conformer": "2", "shape": "C1-C2-C3-N4 168°; C2-C3-N4-C5 -157°; C3-N4-C5-C6 174°; C2-C3-C8-O9 -9°; C3-C8-O10-H21 5°; hydrogen bond O10-H···O7 1.76 Å", "delta_e_ev": 0.019}
{"conformer": "3", "shape": "C1-C2-C3-N4 65°; C2-C3-N4-C5 -157°; C3-N4-C5-C6 172°; C2-C3-C8-O9 -4°; C3-C8-O10-H21 1°; hydrogen bond O10-H···O7 1.76 Å", "delta_e_ev": 0.029}
{"conformer": "4", "shape": "C1-C2-C3-N4 61°; C2-C3-N4-C5 -104°; C3-N4-C5-C6 -171°; C2-C3-C8-O9 -110°; C3-C8-O10-H21 -178°", "delta_e_ev": 0.032}
{"conformer": "5", "shape": "C1-C2-C3-N4 -63°; C2-C3-N4-C5 -83°; C3-N4-C5-C6 -177°; C2-C3-C8-O9 58°; C3-C8-O10-H21 179°", "delta_e_ev": 0.108}

CC[C@@H](S)C(=O)O:

{"conformer": "1", "shape": "C1-C2-C3-S4 175°; C2-C3-S4-H14 62°; C2-C3-C5-O6 -41°; C3-C5-O7-H15 177°", "delta_e_ev": 0.000}
{"conformer": "2", "shape": "C1-C2-C3-S4 173°; C2-C3-S4-H14 -176°; C2-C3-C5-O6 -20°; C3-C5-O7-H15 178°", "delta_e_ev": 0.029}
{"conformer": "3", "shape": "C1-C2-C3-S4 67°; C2-C3-S4-H14 -177°; C2-C3-C5-O6 -15°; C3-C5-O7-H15 178°", "delta_e_ev": 0.050}
{"conformer": "4", "shape": "C1-C2-C3-S4 177°; C2-C3-S4-H14 -174°; C2-C3-C5-O6 143°; C3-C5-O7-H15 -177°", "delta_e_ev": 0.051}
{"conformer": "5", "shape": "C1-C2-C3-S4 -65°; C2-C3-S4-H14 87°; C2-C3-C5-O6 -98°; C3-C5-O7-H15 -177°", "delta_e_ev": 0.055}

CC[C@@H](SC)C(=O)O:

{"conformer": "1", "shape": "C1-C2-C3-S4 173°; C2-C3-S4-C5 57°; C2-C3-C6-O7 -39°; C3-C6-O8-H18 176°", "delta_e_ev": 0.000}
{"conformer": "2", "shape": "C1-C2-C3-S4 58°; C2-C3-S4-C5 54°; C2-C3-C6-O7 -39°; C3-C6-O8-H18 176°", "delta_e_ev": 0.011}
{"conformer": "3", "shape": "C1-C2-C3-S4 178°; C2-C3-S4-C5 -167°; C2-C3-C6-O7 145°; C3-C6-O8-H18 -176°", "delta_e_ev": 0.023}
{"conformer": "4", "shape": "C1-C2-C3-S4 71°; C2-C3-S4-C5 -165°; C2-C3-C6-O7 148°; C3-C6-O8-H18 -176°", "delta_e_ev": 0.044}
{"conformer": "5", "shape": "C1-C2-C3-S4 72°; C2-C3-S4-C5 -154°; C2-C3-C6-O7 -20°; C3-C6-O8-H18 178°", "delta_e_ev": 0.053}